**Reaction energies (computed, gas phase, 298.15 K, machine-learned potential, ±0.6 kcal/mol)**

reaction	heat of reaction (kcal/mol)	ΔG (kcal/mol)	log10 K
ONCN1CCCCC1 -> ON=CN1CCCCC1 + hydrogen, [H][H]	9.9	0.7	-0.5
ON=CN1CCCC(Cl)C1 + hydrogen chloride, Cl -> ON=CN1CCCCC1 + chlorine, ClCl	31.2	30.8	-22.5
ON=CN1CCC(Cl)CC1 + hydrogen chloride, Cl -> ON=CN1CCCCC1 + chlorine, ClCl	31.5	30.9	-22.6